Calculated isomers (gas phase, 298.15 K, machine-learned potential, ±0.9 kJ/mol):

C6H14Si

isomer	ΔH relative to the lowest isomer listed (kJ/mol)
CC(C)(C)/C=C/[SiH3]	0
CC(C)(C)/C=C\[SiH3]	17

C5H10OS

isomer	ΔH relative to the lowest isomer listed (kJ/mol)
O[C@H]1CC[C@H](S)C1	2
O[C@H]1CC[C@@H](S)C1	0

C15H19N3OS

isomer	ΔH relative to the lowest isomer listed (kJ/mol)
N#C[C@]12CCNC[C@H]1[C@H](S)[C@]2(O)CCc1ccccn1	0
N#C[C@]12CCNC[C@H]1[C@H](S)[C@@]2(O)CCc1ccccn1	6
N#C[C@]12CCNC[C@H]1[C@@H](S)[C@@]2(O)CCc1ccccn1	15
N#C[C@]12CCNC[C@H]1[C@@H](S)[C@]2(O)CCc1ccccn1	4

C10H16N4

isomer	ΔH relative to the lowest isomer listed (kJ/mol)
C(=N/Cc1nc[nH]n1)/C1CCCCC1	11
C(=N\Cc1nc[nH]n1)/C1CCCCC1	0